# Conformers (computed, gas phase, atoms numbered as in the SMILES, hydrogens last, from a machine-learned potential, ±0.004 eV)

## O=C[C@@H]1CCCS[C@@H]1[N+](=O)[O-]

conformer,shape,relative energy (eV)
1,O1-C2-C3-C4 142°; S7-C8-N9-O10 87°; C2 on C3 equatorial; N9 on C8 axial,0.000
2,O1-C2-C3-C4 -24°; S7-C8-N9-O10 175°; C2 on C3 axial; N9 on C8 equatorial,0.110
3,O1-C2-C3-C4 146°; S7-C8-N9-O10 68°,0.180

## O=C[C@@H]1CCCS[C@H]1[N+](=O)[O-]

conformer,shape,relative energy (eV)
1,O1-C2-C3-C4 106°; S7-C8-N9-O10 98°; C2 on C3 equatorial; N9 on C8 equatorial,0.000
2,O1-C2-C3-C4 -98°; S7-C8-N9-O10 -175°; C2 on C3 equatorial; N9 on C8 equatorial,0.069
3,O1-C2-C3-C4 128°; S7-C8-N9-O10 84°,0.081
4,O1-C2-C3-C4 -11°; S7-C8-N9-O10 76°,0.088
5,O1-C2-C3-C4 -95°; S7-C8-N9-O10 -102°,0.182

## O=C[C@@H]1CCCSCC1

conformer,shape,relative energy (eV)
1,O1-C2-C3-C4 -1°,0.000
2,O1-C2-C3-C4 127°,0.009
3,O1-C2-C3-C4 0°,0.028
4,O1-C2-C3-C4 134°,0.053
5,O1-C2-C3-C4 -130°,0.057

## O=C[C@@H]1CCCc2cnc(/C=C\c3ccccc3)nc21

conformer,shape,relative energy (eV)
1,O1-C2-C3-C4 -6°; N9-C10-C11-C12 -149°; C11-C12-C13-C14 52°,0.000
2,O1-C2-C3-C4 -7°; N9-C10-C11-C12 -168°; C11-C12-C13-C14 95°,0.009
3,O1-C2-C3-C4 -5°; N9-C10-C11-C12 169°; C11-C12-C13-C14 127°,0.034
4,O1-C2-C3-C4 -9°; N9-C10-C11-C12 -171°; C11-C12-C13-C14 98°,0.037
5,O1-C2-C3-C4 -7°; N9-C10-C11-C12 -21°; C11-C12-C13-C14 141°,0.043

## O=C[C@@H]1CCN[C@@H]1SC(F)(F)F

conformer,shape,relative energy (eV)
1,O1-C2-C3-C4 -5°; N6-C7-S8-C9 84°; C7-S8-C9-F10 -176°,0.000
2,O1-C2-C3-C4 3°; N6-C7-S8-C9 155°; C7-S8-C9-F10 55°,0.118
3,O1-C2-C3-C4 -114°; N6-C7-S8-C9 157°; C7-S8-C9-F10 176°,0.119
4,O1-C2-C3-C4 28°; N6-C7-S8-C9 176°; C7-S8-C9-F10 -51°,0.136
5,O1-C2-C3-C4 -13°; N6-C7-S8-C9 -46°; C7-S8-C9-F10 79°,0.214

## O=C[C@@H]1CCN[C@@H]2[C@H]1CC[C@@H]2C(=O)O

conformer,shape,relative energy (eV)
1,O1-C2-C3-C4 -5°; C10-C11-C12-O13 -17°; C11-C12-O14-H29 175°; C2 on C3 axial; C11 on C7 equatorial; C9 on C8 axial,0.000
2,O1-C2-C3-C4 -1°; C10-C11-C12-O13 75°; C11-C12-O14-H29 2°; C2 on C3 axial; C11 on C7 equatorial; C9 on C8 axial; hydrogen bond O14-H···N6 1.78 Å,0.004
3,O1-C2-C3-C4 122°; C10-C11-C12-O13 74°; C11-C12-O14-H29 2°; C2 on C3 axial; C11 on C7 equatorial; C9 on C8 axial; hydrogen bond O14-H···N6 1.78 Å,0.008
4,O1-C2-C3-C4 116°; C10-C11-C12-O13 37°; C11-C12-O14-H29 8°; hydrogen bond O14-H···N6 1.71 Å,0.067
5,O1-C2-C3-C4 -4°; C10-C11-C12-O13 159°; C11-C12-O14-H29 -176°; C2 on C3 axial; C11 on C7 equatorial; C9 on C8 axial,0.079